Computed reaction enthalpies from bond strengths (gas phase, 298.15 K, bond dissociation enthalpies in kcal/mol, machine-learned potential, ±0.6 kcal/mol):

C=Cc1cccc(OCN)c1 + S → C=Cc1cccc(S)c1 + NCO; broken C-O in C=Cc1cccc(OCN)c1 101.3, S-H in S 90.9; formed C-S in C=Cc1cccc(S)c1 87.6, O-H in NCO 104.7; ΔH 192.2 - 192.3 = -0.1 kcal/mol

C=Cc1cccc(OCOC(C)=O)c1 + F → CC(=O)OCF + C=Cc1cccc(O)c1; broken C-O in C=Cc1cccc(OCOC(C)=O)c1 69.7, F-H in F 136.3; formed C-F in CC(=O)OCF 115.0, O-H in C=Cc1cccc(O)c1 88.0; ΔH 206.0 - 203.0 = 3.0 kcal/mol

C=Cc1cccc(OCc2ccccc2)c1 + OO → C=CO + Oc1cccc(OCc2ccccc2)c1; broken C-C in C=Cc1cccc(OCc2ccccc2)c1 116.2, O-O in OO 50.1; formed C-O in C=CO 109.7, C-O in Oc1cccc(OCc2ccccc2)c1 111.4; ΔH 166.3 - 221.1 = -54.8 kcal/mol

CC(=O)COc1cccc(Br)c1 + C → CC(=O)COc1cccc(C)c1 + Br; broken C-Br in CC(=O)COc1cccc(Br)c1 81.9, C-H in C 104.7; formed C-C in CC(=O)COc1cccc(C)c1 103.4, Br-H in Br 87.2; ΔH 186.6 - 190.6 = -4.0 kcal/mol